Bond dissociation enthalpies (computed, isolated molecules, 298.15 K, some bonds left out, machine-learned potential, ±0.5 kcal/mol)

CC(=NO)C(F)(F)F

| bond | radicals formed | bond dissociation enthalpy (kcal/mol) |
| --- | --- | --- |
| C-F | CC(=NO)[C](F)F + [F] | 116.6 |
| C-C | [CH3] + ON=[C]C(F)(F)F | 102.3 |
| C-C | C[C]=NO + F[C](F)F | 100.1 |
| C-H | [CH2]C(=NO)C(F)(F)F + [H] | 90.3 |
| N-O | CC(=[N])C(F)(F)F + [OH] | 64.1 |

COC(F)(CC(C)C)OC

| bond | radicals formed | bond dissociation enthalpy (kcal/mol) |
| --- | --- | --- |
| C-F | CO[C](CC(C)C)OC + [F] | 121.9 |
| C-H | [CH2]C(C)CC(F)(OC)OC + [H] | 101.6 |
| C-H | COC(F)([CH]C(C)C)OC + [H] | 100.5 |
| C-H | [CH2]OC(F)(CC(C)C)OC + [H] | 97.7 |
| C-H | COC(F)(C[C](C)C)OC + [H] | 96.0 |
| C-O | C[O] + CO[C](F)CC(C)C | 94.7 |
| C-C | CO[C](F)OC + [CH2]C(C)C | 92.7 |
| C-C | [CH2]C(F)(OC)OC + C[CH]C | 89.8 |
| C-O | [CH3] + COC([O])(F)CC(C)C | 87.9 |
| C-C | C[CH]CC(F)(OC)OC + [CH3] | 87.5 |

CC(Cl)c1ccc(C(F)(F)F)cc1

| bond | radicals formed | bond dissociation enthalpy (kcal/mol) |
| --- | --- | --- |
| C-F | CC(Cl)c1ccc([C](F)F)cc1 + [F] | 119.0 |
| C-H | CC(Cl)c1c[c]c(C(F)(F)F)cc1 + [H] | 114.2 |
| C-H | CC(Cl)c1[c]cc(C(F)(F)F)cc1 + [H] | 113.5 |
| C-C | CC(Cl)c1cc[c]cc1 + F[C](F)F | 110.6 |
| C-H | [CH2]C(Cl)c1ccc(C(F)(F)F)cc1 + [H] | 101.8 |
| C-C | C[CH]Cl + FC(F)(F)c1cc[c]cc1 | 99.9 |
| C-H | C[C](Cl)c1ccc(C(F)(F)F)cc1 + [H] | 85.9 |
| C-C | [CH3] + FC(F)(F)c1ccc([CH]Cl)cc1 | 77.2 |
| C-Cl | C[CH]c1ccc(C(F)(F)F)cc1 + [Cl] | 71.6 |

O=C=NCB(O)O

| bond | radicals formed | bond dissociation enthalpy (kcal/mol) |
| --- | --- | --- |
| B-O | O=C=NC[B]O + [OH] | 150.1 |
| O-H | [O]B(O)CN=C=O + [H] | 116.5 |
| C-B | [CH2]N=C=O + O[B]O | 97.8 |
| C-H | O=C=N[CH]B(O)O + [H] | 87.8 |
| C-N | [N]=C=O + [CH2]B(O)O | 87.4 |

NC(=O)c1cc(C2CC2)nc(C(=O)O)n1

| bond | radicals formed | bond dissociation enthalpy (kcal/mol) |
| --- | --- | --- |
| N-H | [NH]C(=O)c1cc(C2CC2)nc(C(=O)O)n1 + [H] | 119.2 |
| C-H | NC(=O)c1[c]c(C2CC2)nc(C(=O)O)n1 + [H] | 117.4 |
| C-C | NC(=O)c1c[c]nc(C(=O)O)n1 + [CH]1CC1 | 114.6 |
| C-O | NC(=O)c1cc(C2CC2)nc([C]=O)n1 + [OH] | 110.3 |
| O-H | NC(=O)c1cc(C2CC2)nc(C([O])=O)n1 + [H] | 110.3 |
| C-H | NC(=O)c1cc(C2[CH]C2)nc(C(=O)O)n1 + [H] | 109.4 |
| C-H | NC(=O)c1cc([C]2CC2)nc(C(=O)O)n1 + [H] | 101.6 |
| C-C | N[C]=O + O=C(O)c1n[c]cc(C2CC2)n1 | 100.0 |
| C-C | NC(=O)c1cc(C2CC2)n[c]n1 + O=[C]O | 99.3 |

NCN=CCS

| bond | radicals formed | bond dissociation enthalpy (kcal/mol) |
| --- | --- | --- |
| N-H | [NH]CN=CCS + [H] | 101.4 |
| C-H | NCN=[C]CS + [H] | 97.1 |
| S-H | NCN=CC[S] + [H] | 87.6 |
| C-H | NCN=C[CH]S + [H] | 84.3 |
| C-C | [CH]=NCN + [CH2]S | 84.0 |
| C-H | N[CH]N=CCS + [H] | 77.3 |
| C-N | [NH2] + [CH2]N=CCS | 76.5 |
| C-N | [CH2]N + [N]=CCS | 71.7 |
| C-S | [CH2]C=NCN + [SH] | 63.9 |